Electron affinities of radicals, computed (gas phase, 298.15 K, ±1.8 kJ/mol):

radical: anion | electron affinity (kJ/mol)
- [NH]c1ccc(S)[nH]1: [NH-]c1ccc(S)[nH]1 | 128
- Nc1ccc([S])[nH]1: Nc1ccc([S-])[nH]1 | 160
- NC1=CC=C(S)[N]1: Nc1ccc(S)[n-]1 | 161